Calculated enthalpies of isomers (gas phase, 298.15 K)

C14H26N2O2 (±0.012 eV)

isomer: ΔH relative to the lowest isomer listed (eV)
CC(C)(C)[C@H]1C[C@H]2NCC[C@@](CO)(C(N)=O)[C@H]2C1: 0.000
CC(C)(C)[C@H]1C[C@H]2NCC[C@](CO)(C(N)=O)[C@H]2C1: 0.017
CC(C)(C)[C@H]1C[C@H]2NCC[C@@](CO)(C(N)=O)[C@@H]2C1: 0.079
CC(C)(C)[C@H]1C[C@H]2NCC[C@](CO)(C(N)=O)[C@@H]2C1: 0.080

C5H6N2O (±0.008 eV)

C#C[C@H]1N[C@@H]1C(N)=O: 0.000
C#C[C@H]1N[C@H]1C(N)=O: 0.061

C6H13NO4S3 (±0.01 eV)

CS(=O)(=O)[C@H]1SCCC[C@H]1S(N)(=O)=O: 0.000
CS(=O)(=O)[C@H]1SCCC[C@@H]1S(N)(=O)=O: 0.038

C5H7F3O3 (±0.009 eV)

COCO/C=C\OC(F)(F)F: 0.000
COCO/C=C/OC(F)(F)F: 0.010

C15H23ClN2O3S (±0.014 eV)

CC(=O)N(C[C@]12CCCS[C@H]1CCN2)[C@@H]1C[C@@H](Cl)[C@H]1C(=O)O: 0.000
CC(=O)N(C[C@]12CCCS[C@H]1CCN2)[C@H]1C[C@H](Cl)[C@@H]1C(=O)O: 0.192
CC(=O)N(C[C@]12CCCS[C@H]1CCN2)[C@@H]1C[C@H](Cl)[C@@H]1C(=O)O: 0.247
CC(=O)N(C[C@]12CCCS[C@H]1CCN2)[C@H]1C[C@@H](Cl)[C@H]1C(=O)O: 0.296

C12H12N7O2PS (±0.014 eV)

C#Cn1nccc1C(=O)NC[P@](C/C=N\O)C(=C)c1nnsn1: 0.000
C#Cn1nccc1C(=O)NC[P@](C/C=N/O)C(=C)c1nnsn1: 0.008

C18H22N4S2 (±0.04 eV)

C=Cc1nccnc1C[C@H]1Cc2cc(SC)nc(SCCN)c2C1: 0.000
c1cnc2cc(CS[C@]34CCCC[C@@]35SCC[C@H]5NN4)ccc2n1: 0.022

C12H13N (±0.01 eV)

CC#C/C=N\Cc1ccc(C)cc1: 0.000
CC#C/C=N/Cc1ccc(C)cc1: 0.013